## Reaction enthalpies from bond strengths, calculated (isolated molecules, 298.15 K, bond dissociation enthalpies in kJ/mol, ±3 kJ/mol)

C=CCC(=O)C(O)Oc1ccccc1 + Cl (hydrogen chloride) -> C=CCC(=O)C(O)Oc1ccccc1Cl + [H][H] (hydrogen)
Broken: C-H in C=CCC(=O)C(O)Oc1ccccc1 475.1, Cl-H in Cl (hydrogen chloride) 431.1
Formed: C-Cl in C=CCC(=O)C(O)Oc1ccccc1Cl 407.2, H-H in [H][H] (hydrogen) 435.4
ΔH = 906.2 - 842.6 = 63.6 kJ/mol

C=CCC(=O)C(O)c1ccc(Cl)cc1 + OO (hydrogen peroxide) -> OC(O)c1ccc(Cl)cc1 + C=CCC(=O)O
Broken: C-C in C=CCC(=O)C(O)c1ccc(Cl)cc1 293.5, O-O in OO (hydrogen peroxide) 209.5
Formed: C-O in OC(O)c1ccc(Cl)cc1 364.3, C-O in C=CCC(=O)O 456.6
ΔH = 503.0 - 820.9 = -317.9 kJ/mol